Proton affinities of C#CCNOC(C)=O, computed (isolated molecules, 298.15 K, from a machine-learned potential, ±0.02 eV)

ion formed: atom; proton affinity (eV)
- C#CC[NH2+]OC(C)=O: N; 9.077
- C#CCN[OH+]C(C)=O: O; 7.826